Bond strengths (computed, gas phase, 298.15 K, ±2 kJ/mol)

ClCC=Cc1cccc(C2CC2)c1:

| bond | radicals formed | bond dissociation enthalpy (kJ/mol) |
| --- | --- | --- |
| C-Cl | [Cl] + [CH2]C=Cc1cccc(C2CC2)c1 | 276 |
| C-H | Cl[CH]C=Cc1cccc(C2CC2)c1 + [H] | 334 |
| C-H | ClCC=Cc1cccc([C]2CC2)c1 + [H] | 408 |
| C-C | [CH2]Cl + [CH]=Cc1cccc(C2CC2)c1 | 416 |
| C-H | ClCC=[C]c1cccc(C2CC2)c1 + [H] | 437 |
| C-H | ClC[C]=Cc1cccc(C2CC2)c1 + [H] | 453 |
| C-H | ClCC=Cc1cccc(C2[CH]C2)c1 + [H] | 456 |
| C-H | ClCC=Cc1[c]c(C2CC2)ccc1 + [H] | 469 |
| C-H | ClCC=Cc1c[c]cc(C2CC2)c1 + [H] | 471 |
| C-H | ClCC=Cc1[c]ccc(C2CC2)c1 + [H] | 471 |
| C-C | ClCC=Cc1c[c]ccc1 + [CH]1CC1 | 472 |
| C-H | ClCC=Cc1cc[c]c(C2CC2)c1 + [H] | 473 |
| C-C | [CH]=CCCl + [c]1cccc(C2CC2)c1 | 490 |

FC(F)(F)C=Cc1cccc(C2CO2)c1:

| bond | radicals formed | bond dissociation enthalpy (kJ/mol) |
| --- | --- | --- |
| C-H | FC(F)(F)C=Cc1cccc([C]2CO2)c1 + [H] | 406 |
| C-H | FC(F)(F)C=Cc1cccc(C2[CH]O2)c1 + [H] | 434 |
| C-H | FC(F)(F)C=[C]c1cccc(C2CO2)c1 + [H] | 440 |
| C-C | F[C](F)F + [CH]=Cc1cccc(C2CO2)c1 | 459 |
| C-C | FC(F)(F)C=Cc1c[c]ccc1 + [CH]1CO1 | 461 |
| C-F | [F] + F[C](F)C=Cc1cccc(C2CO2)c1 | 465 |
| C-H | FC(F)(F)C=Cc1[c]ccc(C2CO2)c1 + [H] | 472 |
| C-H | FC(F)(F)C=Cc1c[c]cc(C2CO2)c1 + [H] | 473 |
| C-H | FC(F)(F)C=Cc1cc[c]c(C2CO2)c1 + [H] | 474 |
| C-H | FC(F)(F)C=Cc1[c]c(C2CO2)ccc1 + [H] | 475 |
| C-H | FC(F)(F)[C]=Cc1cccc(C2CO2)c1 + [H] | 475 |
| C-C | [CH]=CC(F)(F)F + [c]1cccc(C2CO2)c1 | 496 |

FC(F)(F)OC=Cc1ccccc1:

| bond | radicals formed | bond dissociation enthalpy (kJ/mol) |
| --- | --- | --- |
| C-O | F[C](F)F + [O]C=Cc1ccccc1 | 301 |
| C-H | FC(F)(F)OC=[C]c1ccccc1 + [H] | 442 |
| C-O | [O]C(F)(F)F + [CH]=Cc1ccccc1 | 456 |
| C-H | FC(F)(F)O[C]=Cc1ccccc1 + [H] | 468 |
| C-H | FC(F)(F)OC=Cc1[c]cccc1 + [H] | 469 |
| C-H | FC(F)(F)OC=Cc1c[c]ccc1 + [H] | 471 |
| C-H | FC(F)(F)OC=Cc1cc[c]cc1 + [H] | 473 |
| C-C | [CH]=COC(F)(F)F + [c]1ccccc1 | 499 |
| C-F | [F] + F[C](F)OC=Cc1ccccc1 | 535 |

FC(F)(F)c1cccc(C=CCCl)c1:

| bond | radicals formed | bond dissociation enthalpy (kJ/mol) |
| --- | --- | --- |
| C-Cl | [CH2]C=Cc1cccc(C(F)(F)F)c1 + [Cl] | 272 |
| C-H | FC(F)(F)c1cccc(C=C[CH]Cl)c1 + [H] | 334 |
| C-C | [CH]=Cc1cccc(C(F)(F)F)c1 + [CH2]Cl | 415 |
| C-H | FC(F)(F)c1cccc([C]=CCCl)c1 + [H] | 438 |
| C-H | FC(F)(F)c1cccc(C=[C]CCl)c1 + [H] | 453 |
| C-C | F[C](F)F + ClCC=Cc1c[c]ccc1 | 462 |
| C-H | FC(F)(F)c1cc[c]c(C=CCCl)c1 + [H] | 471 |
| C-H | FC(F)(F)c1c[c]cc(C=CCCl)c1 + [H] | 474 |
| C-H | FC(F)(F)c1[c]c(C=CCCl)ccc1 + [H] | 475 |
| C-H | FC(F)(F)c1[c]ccc(C=CCCl)c1 + [H] | 479 |
| C-C | FC(F)(F)c1c[c]ccc1 + [CH]=CCCl | 492 |
| C-F | [F] + F[C](F)c1cccc(C=CCCl)c1 | 498 |